Bond dissociation enthalpy by substituent (calculated, isolated molecules, 298.15 K, ±0.5 kcal/mol):

substituent	molecule	product	bond dissociation enthalpy (kcal/mol)
carboxy	O=C(O)CCCCC(=O)O	[CH2]C(=O)O + [CH2]CCC(=O)O	85.4
ethyl	CCCCCCC(=O)O	[CH2]CCCC + [CH2]C(=O)O	85.5
H	CCCCC(=O)O	[CH2]CC + [CH2]C(=O)O	86.1
mercapto	O=C(O)CCCCS	[CH2]C(=O)O + [CH2]CCS	86.1
diazomethyl	[N-]=[N+]=CCCCCC(=O)O	[CH2]CCC=[N+]=[N-] + [CH2]C(=O)O	86.1
amino	NCCCCC(=O)O	[CH2]CCN + [CH2]C(=O)O	86.2
vinyl	C=CCCCCC(=O)O	[CH2]CCC=C + [CH2]C(=O)O	86.3
fluoro	O=C(O)CCCCF	[CH2]C(=O)O + [CH2]CCF	86.6
methoxy	COCCCCC(=O)O	[CH2]CCOC + [CH2]C(=O)O	86.6
dimethylamino	CN(C)CCCCC(=O)O	[CH2]CCN(C)C + [CH2]C(=O)O	86.7
carbamoyl	NC(=O)CCCCC(=O)O	[CH2]CCC(N)=O + [CH2]C(=O)O	87.0
acetyl	CC(=O)CCCCC(=O)O	[CH2]CCC(C)=O + [CH2]C(=O)O	87.2